Bonds broken and formed (computed, gas phase, 298.15 K, bond dissociation enthalpies in kcal/mol, machine-learned potential, ±0.5 kcal/mol)

2-methylsulfonyloxyfuran (CS(=O)(=O)Oc1ccco1) + hydrogen chloride (Cl) → O=S(=O)(CCl)Oc1ccco1 + hydrogen ([H][H])
Broken: C-H in 2-methylsulfonyloxyfuran (CS(=O)(=O)Oc1ccco1) 105.1, Cl-H in hydrogen chloride (Cl) 103.0
Formed: C-Cl in O=S(=O)(CCl)Oc1ccco1 80.7, H-H in hydrogen ([H][H]) 104.1
ΔH = 208.1 - 184.8 = 23.3 kcal/mol